# Weakest bonds of unstable molecules (calculated, isolated molecules, 298.15 K, machine-learned potential, ±0.5 kcal/mol)

molecule: weakest bond | bond dissociation enthalpy (kcal/mol)
O=C(O)CCN[N+](=O)[O-]: N-N | 51.2